Computed positions (Å) and forces (eV/Å, ±0.009), one bond to hydrogen stretched or pressed. Atoms in the order of the SMILES, hydrogens last

molecule,bond,relaxed length (Å),length (Å),"force on H, away from its neighbour (eV/Å)",energy above the relaxed shape (eV)
COc1ccc(CC(=O)/N=C\Br)cc1,C11–H22,1.082,1.406,-4.611,1.020
C[S@@](=O)/N=C\C=C\[N+](=O)[O-],C7–H16,1.078,0.949,6.823,0.389
C[C@@H](CS(C)(=O)=O)OC(=O)Cc1ccc(Cl)cc1,C3–H24,1.091,1.004,3.698,0.148
Fc1ccc(/C=C/C=C/C=C\C(F)(F)F)cc1,C8–H22,1.086,1.303,-4.052,0.537
CC(=O)OCO/C=C/CCO,C5–H16,1.089,1.002,3.736,0.150
C=CO[C@@H](/C=C\CC#N)[C@@H]1CO1,C6–H18,1.082,1.408,-4.706,1.035
CC(C)(C)[C@@H]1C=C1CF,C1–H10,1.091,1.311,-3.885,0.522

# COc1ccc(CC(=O)/N=C\Br)cc1

atom,x (Å),y (Å),z (Å),Fx (eV/Å),Fy (eV/Å),Fz (eV/Å)
C1,3.148,1.844,-1.621,0.010,0.014,-0.002
O2,2.166,2.193,-0.665,0.001,0.014,-0.002
C3,1.407,1.183,-0.166,0.008,-0.023,-0.001
C4,0.436,1.556,0.764,-0.005,0.027,0.002
C5,-0.386,0.597,1.329,0.001,-0.064,-0.010
C6,-0.263,-0.751,0.982,0.013,0.042,-0.003
C7,-1.209,-1.788,1.531,-0.002,0.039,-0.003
C8,-2.358,-2.017,0.575,0.033,-0.162,-0.009
O9,-2.555,-3.037,-0.031,0.009,0.071,0.029
N10,-3.263,-0.930,0.508,-0.211,0.489,-0.330
C11,-3.327,-0.127,-0.447,-2.752,2.967,0.010
Br12,-2.219,-0.127,-1.999,-0.141,0.059,0.113
C13,0.712,-1.108,0.060,-0.013,0.012,0.008
C14,1.551,-0.156,-0.516,0.004,-0.017,0.000
H15,3.635,2.772,-1.901,-0.003,-0.006,0.004
H16,3.885,1.159,-1.198,-0.003,0.000,0.001
H17,2.695,1.390,-2.504,-0.003,-0.007,-0.005
H18,0.345,2.600,1.029,0.004,0.000,0.002
H19,-1.137,0.896,2.049,-0.012,0.011,0.005
H20,-1.617,-1.459,2.487,-0.004,-0.003,-0.001
H21,-0.712,-2.746,1.665,0.004,-0.016,-0.001
H22,-4.270,0.915,-0.486,3.064,-3.441,0.195
H23,0.818,-2.146,-0.228,0.005,-0.008,-0.004
H24,2.298,-0.472,-1.227,-0.006,0.004,0.002

# C[S@@](=O)/N=C\C=C\[N+](=O)[O-]

atom,x (Å),y (Å),z (Å),Fx (eV/Å),Fy (eV/Å),Fz (eV/Å)
C1,-2.076,1.233,2.230,-0.025,-0.030,0.034
S2,-0.432,0.525,2.121,-0.010,-0.033,0.001
O3,-0.628,-0.904,1.827,0.001,0.039,0.012
N4,-0.015,1.467,0.787,0.003,-0.003,-0.001
C5,0.485,0.994,-0.292,0.013,-0.023,-0.030
C6,0.736,-0.398,-0.671,-0.023,-0.091,0.081
C7,1.285,-0.630,-1.862,-1.694,-4.557,4.478
N8,1.579,-1.984,-2.303,-0.065,-0.076,0.121
O9,1.297,-2.917,-1.570,0.011,-0.021,-0.002
O10,2.101,-2.077,-3.408,0.006,0.044,-0.020
H11,-2.546,0.765,3.092,0.017,0.017,-0.029
H12,-2.612,0.978,1.319,0.000,0.003,-0.003
H13,-2.000,2.308,2.361,0.007,0.008,-0.002
H14,0.771,1.738,-1.034,-0.005,0.012,0.008
H15,0.487,-1.209,-0.002,0.002,0.026,-0.008
H16,1.532,0.020,-2.508,1.762,4.685,-4.637

# C[C@@H](CS(C)(=O)=O)OC(=O)Cc1ccc(Cl)cc1

atom,x (Å),y (Å),z (Å),Fx (eV/Å),Fy (eV/Å),Fz (eV/Å)
C1,-2.255,-0.534,1.869,0.024,0.005,0.018
C2,-1.734,-0.825,0.478,-0.023,-0.111,-0.022
C3,-2.358,0.120,-0.538,-0.844,-3.302,-0.763
S4,-1.861,-0.057,-2.242,-0.070,-0.105,-0.008
C5,-2.297,-1.711,-2.668,0.007,0.018,-0.049
O6,-2.688,0.839,-2.993,-0.001,0.018,-0.003
O7,-0.432,0.062,-2.323,0.036,0.015,0.000
O8,-0.318,-0.604,0.499,0.009,0.009,-0.007
C9,0.452,-1.512,-0.125,-0.032,0.000,0.004
O10,0.045,-2.563,-0.553,0.007,0.001,0.001
C11,1.892,-1.072,-0.243,0.013,0.003,0.023
C12,2.238,0.241,0.398,0.018,0.005,0.025
C13,2.846,0.285,1.649,-0.013,0.003,-0.019
C14,3.155,1.500,2.253,0.013,-0.028,0.012
C15,2.850,2.677,1.588,-0.010,0.012,-0.014
Cl16,3.232,4.197,2.327,0.002,0.007,0.005
C17,2.247,2.660,0.336,0.001,-0.001,0.018
C18,1.944,1.440,-0.252,-0.014,-0.007,-0.034
H19,-1.791,-1.208,2.587,-0.013,0.016,-0.015
H20,-3.334,-0.674,1.905,-0.006,-0.002,0.004
H21,-2.023,0.491,2.153,-0.003,-0.011,0.001
H22,-1.918,-1.864,0.209,0.008,0.015,0.017
H23,-3.443,0.023,-0.531,-0.001,-0.055,-0.019
H24,-2.121,1.072,-0.326,0.876,3.501,0.809
H25,-2.072,-1.797,-3.729,-0.003,-0.008,0.016
H26,-3.362,-1.853,-2.502,0.007,0.004,0.003
H27,-1.689,-2.403,-2.092,0.005,-0.009,0.013
H28,2.081,-1.038,-1.316,0.004,-0.006,-0.020
H29,2.500,-1.882,0.159,-0.002,-0.001,-0.002
H30,3.083,-0.637,2.164,0.001,0.007,-0.004
H31,3.629,1.534,3.223,-0.003,0.004,-0.002
H32,2.022,3.589,-0.165,-0.001,0.006,-0.005
H33,1.459,1.415,-1.220,0.009,-0.001,0.020

# Fc1ccc(/C=C/C=C/C=C\C(F)(F)F)cc1

atom,x (Å),y (Å),z (Å),Fx (eV/Å),Fy (eV/Å),Fz (eV/Å)
F1,-1.392,0.074,6.348,0.000,-0.004,-0.016
C2,-1.083,0.304,5.063,0.002,0.041,0.020
C3,-0.954,-0.775,4.204,-0.007,-0.050,-0.002
C4,-0.633,-0.536,2.877,-0.008,0.023,0.025
C5,-0.441,0.768,2.403,0.005,-0.003,-0.033
C6,-0.104,1.068,1.013,-0.017,-0.025,0.047
C7,0.011,0.187,0.001,0.038,0.281,-0.007
C8,0.354,0.584,-1.341,0.505,3.397,-0.591
C9,0.485,-0.283,-2.369,0.059,0.348,-0.059
C10,0.834,0.182,-3.693,0.006,-0.058,-0.074
C11,1.013,-0.514,-4.828,-0.008,-0.003,0.020
C12,0.894,-1.983,-5.036,-0.004,-0.018,-0.022
F13,-0.022,-2.255,-5.979,0.018,0.001,0.016
F14,0.548,-2.676,-3.947,0.011,0.012,-0.010
F15,2.054,-2.497,-5.475,-0.026,0.009,0.014
C16,-0.580,1.826,3.306,0.006,0.022,-0.008
C17,-0.901,1.606,4.639,-0.011,-0.007,0.012
H18,-1.104,-1.777,4.578,0.005,0.013,-0.002
H19,-0.530,-1.378,2.209,0.006,-0.022,-0.018
H20,0.064,2.117,0.791,0.000,-0.003,-0.014
H21,-0.154,-0.872,0.169,0.015,0.005,-0.044
H22,0.544,1.855,-1.555,-0.589,-3.953,0.668
H23,0.329,-1.337,-2.195,-0.012,0.003,0.042
H24,0.973,1.254,-3.776,-0.003,0.007,0.025
H25,1.276,0.008,-5.737,0.002,0.003,0.001
H26,-0.435,2.840,2.956,0.000,-0.015,0.009
H27,-1.012,2.420,5.340,0.004,0.000,0.001

# CC(=O)OCO/C=C/CCO

atom,x (Å),y (Å),z (Å),Fx (eV/Å),Fy (eV/Å),Fz (eV/Å)
C1,-2.035,-0.676,-3.195,0.017,-0.026,-0.004
C2,-1.988,0.372,-2.126,0.036,0.010,0.011
O3,-2.939,0.886,-1.596,-0.002,0.009,0.010
O4,-0.717,0.693,-1.818,-0.003,-0.050,-0.098
C5,-0.591,1.711,-0.820,1.721,1.051,-2.916
O6,0.756,1.894,-0.564,0.102,0.029,-0.019
C7,1.378,0.943,0.196,-0.015,0.028,-0.023
C8,0.883,-0.219,0.622,0.007,-0.026,0.019
C9,1.676,-1.136,1.504,-0.018,-0.003,-0.006
C10,1.150,-1.131,2.935,0.004,0.005,-0.008
O11,1.286,0.139,3.543,0.004,0.015,0.000
H12,-3.061,-0.987,-3.352,-0.005,0.006,0.001
H13,-1.625,-0.266,-4.116,-0.004,-0.003,0.001
H14,-1.418,-1.525,-2.910,-0.014,0.018,-0.005
H15,-0.976,2.648,-1.211,0.041,0.000,-0.043
H16,-1.095,1.435,0.001,-1.865,-1.052,3.062
H17,2.389,1.251,0.420,0.001,0.004,0.004
H18,-0.120,-0.527,0.354,-0.008,0.006,0.003
H19,1.631,-2.156,1.117,0.005,-0.002,0.002
H20,2.723,-0.832,1.515,0.002,0.007,0.003
H21,1.724,-1.822,3.549,0.000,-0.007,0.003
H22,0.105,-1.456,2.948,-0.007,-0.008,-0.004
H23,0.913,0.786,2.937,0.001,-0.006,0.006

# C=CO[C@@H](/C=C\CC#N)[C@@H]1CO1

atom,x (Å),y (Å),z (Å),Fx (eV/Å),Fy (eV/Å),Fz (eV/Å)
C1,0.307,0.917,2.699,-0.018,-0.001,0.022
C2,0.919,1.780,1.889,0.022,0.006,-0.007
O3,1.125,1.669,0.548,-0.039,-0.033,-0.012
C4,0.666,0.474,-0.069,0.064,-0.028,0.016
C5,-0.830,0.481,-0.199,-0.428,0.093,-0.034
C6,-1.607,-0.593,-0.323,-3.975,0.492,-0.289
C7,-1.114,-2.017,-0.332,-0.328,0.008,-0.037
C8,-1.381,-2.669,0.953,-0.026,-0.026,0.093
N9,-1.588,-3.151,1.985,0.017,0.021,-0.066
C10,1.394,0.426,-1.394,0.033,-0.001,-0.026
C11,0.756,0.755,-2.663,-0.048,0.011,-0.003
O12,0.987,-0.609,-2.284,-0.002,-0.007,0.011
H13,-0.145,-0.005,2.373,-0.005,-0.018,-0.007
H14,0.247,1.164,3.747,0.006,0.003,-0.005
H15,1.342,2.706,2.248,-0.003,0.009,0.002
H16,1.000,-0.380,0.529,0.007,-0.006,0.010
H17,-1.282,1.466,-0.195,0.025,0.000,0.001
H18,-3.001,-0.421,-0.417,4.658,-0.581,0.329
H19,-0.049,-2.070,-0.544,0.010,0.068,-0.010
H20,-1.616,-2.584,-1.115,0.017,0.002,0.005
H21,2.467,0.550,-1.303,-0.024,0.002,0.007
H22,-0.287,1.047,-2.673,0.024,-0.013,0.004
H23,1.366,1.104,-3.484,0.013,0.002,-0.004

# CC(C)(C)[C@@H]1C=C1CF

atom,x (Å),y (Å),z (Å),Fx (eV/Å),Fy (eV/Å),Fz (eV/Å)
C1,-0.528,-1.782,0.319,0.041,-0.241,-3.217
C2,-0.400,-0.313,0.720,0.002,-0.006,-0.313
C3,-0.438,-0.196,2.242,-0.042,-0.121,0.026
C4,-1.549,0.485,0.118,-0.026,0.005,0.020
C5,0.950,0.201,0.230,0.017,0.029,-0.032
C6,1.193,1.630,-0.168,0.003,0.027,0.038
C7,1.146,0.780,-1.143,-0.014,-0.025,0.012
C8,1.235,0.459,-2.572,0.001,-0.015,-0.026
F9,1.499,1.590,-3.323,0.002,0.010,0.007
H10,-0.507,-1.912,-0.985,-0.067,0.353,3.868
H11,0.294,-2.370,0.730,0.034,-0.029,-0.202
H12,-1.464,-2.208,0.686,-0.011,-0.016,-0.203
H13,-0.356,0.846,2.552,0.002,0.015,-0.018
H14,0.387,-0.749,2.695,0.003,0.003,0.008
H15,-1.372,-0.599,2.640,0.027,0.018,0.000
H16,-2.503,0.101,0.483,0.011,0.002,-0.005
H17,-1.554,0.419,-0.971,0.013,-0.009,0.007
H18,-1.481,1.539,0.385,0.002,0.011,0.008
H19,1.783,-0.355,0.664,0.005,-0.011,0.012
H20,1.335,2.643,0.160,0.000,0.001,-0.003
H21,0.298,0.029,-2.929,0.009,-0.004,0.010
H22,2.037,-0.260,-2.749,-0.010,0.003,0.003